**Proton affinities of CN(C)c1cncc(C(C)(C)C)c1, calculated (gas phase, 298.15 K, machine-learned potential, ±0.6 kcal/mol)**

ion formed: atom, proton affinity (kcal/mol)
CN(C)c1c[nH+]cc(C(C)(C)C)c1: N, 237.6
C[NH+](C)c1cncc(C(C)(C)C)c1: N, 222.6